Calculated conformers (gas phase, atoms numbered as in the SMILES, hydrogens last, ±0.4 kJ/mol)

**CC(=O)N[C@H](c1ccccc1)S(C)(=O)=O**

conformer,shape,relative energy (kJ/mol)
1,C1-C2-N4-C5 179°; C2-N4-C5-C6 -139°; N4-C5-C6-C7 127°; N4-C5-S12-C13 -61°,0.00
2,C1-C2-N4-C5 -170°; C2-N4-C5-C6 -121°; N4-C5-C6-C7 127°; N4-C5-S12-C13 173°,5.28
3,C1-C2-N4-C5 -176°; C2-N4-C5-C6 -111°; N4-C5-C6-C7 129°; N4-C5-S12-C13 169°,5.44
4,C1-C2-N4-C5 -167°; C2-N4-C5-C6 -75°; N4-C5-C6-C7 -19°; N4-C5-S12-C13 84°; hydrogen bond N4-H···O14 2.18 Å,8.78
5,C1-C2-N4-C5 163°; C2-N4-C5-C6 77°; N4-C5-C6-C7 167°; N4-C5-S12-C13 97°,10.07

**CC(=O)N[C@H](c1ccccc1)c1ccco1**

conformer,shape,relative energy (kJ/mol)
1,C1-C2-N4-C5 179°; C2-N4-C5-C6 -99°; N4-C5-C6-C7 -122°; N4-C5-C12-C13 -133°,0.00
2,C1-C2-N4-C5 176°; C2-N4-C5-C6 -104°; N4-C5-C6-C7 -96°; N4-C5-C12-C13 -2°,2.49
3,C1-C2-N4-C5 178°; C2-N4-C5-C6 -137°; N4-C5-C6-C7 83°; N4-C5-C12-C13 4°,2.51
4,C1-C2-N4-C5 179°; C2-N4-C5-C6 -140°; N4-C5-C6-C7 89°; N4-C5-C12-C13 4°,2.62
5,C1-C2-N4-C5 14°; C2-N4-C5-C6 -158°; N4-C5-C6-C7 46°; N4-C5-C12-C13 -127°,12.66

**CC(=O)NCc1ccccc1**

conformer,shape,relative energy (kJ/mol)
1,C1-C2-N4-C5 -175°; C2-N4-C5-C6 92°; N4-C5-C6-C7 -73°,0.00
2,C1-C2-N4-C5 -178°; C2-N4-C5-C6 97°; N4-C5-C6-C7 114°,0.09
3,C1-C2-N4-C5 -177°; C2-N4-C5-C6 -156°; N4-C5-C6-C7 -109°,2.69
4,C1-C2-N4-C5 -177°; C2-N4-C5-C6 -172°; N4-C5-C6-C7 82°,3.08
5,C1-C2-N4-C5 175°; C2-N4-C5-C6 -76°; N4-C5-C6-C7 -45°,6.58

**CC(=O)O[C@H](B(O)O)c1ccccc1**

conformer,shape,relative energy (kJ/mol)
1,C1-C2-O4-C5 180°; C2-O4-C5-B6 37°; O4-C5-B6-O7 -136°; C5-B6-O7-H19 14°; C5-B6-O8-H20 178°,0.00
2,C1-C2-O4-C5 177°; C2-O4-C5-B6 -51°; O4-C5-B6-O7 -42°; C5-B6-O7-H19 -178°; C5-B6-O8-H20 -11°,2.70
3,C1-C2-O4-C5 -175°; C2-O4-C5-B6 -62°; O4-C5-B6-O7 -32°; C5-B6-O7-H19 3°; C5-B6-O8-H20 176°,2.99
4,C1-C2-O4-C5 179°; C2-O4-C5-B6 -52°; O4-C5-B6-O7 -42°; C5-B6-O7-H19 -179°; C5-B6-O8-H20 -12°,3.51
5,C1-C2-O4-C5 -176°; C2-O4-C5-B6 -158°; O4-C5-B6-O7 12°; C5-B6-O7-H19 -3°; C5-B6-O8-H20 6°,4.27

**CC(=O)O[C@H](Br)c1ccccc1**

conformer,shape,relative energy (kJ/mol)
1,C1-C2-O4-C5 176°; C2-O4-C5-Br6 -84°; O4-C5-C7-C8 39°,0.00
2,C1-C2-O4-C5 -179°; C2-O4-C5-Br6 -149°; O4-C5-C7-C8 -133°,6.23
3,C1-C2-O4-C5 178°; C2-O4-C5-Br6 69°; O4-C5-C7-C8 -80°,17.45

**CC(=O)O[C@H](C)c1ccccc1**

conformer,shape,relative energy (kJ/mol)
1,C1-C2-O4-C5 -176°; C2-O4-C5-C6 -159°; O4-C5-C7-C8 -123°,0.00
2,C1-C2-O4-C5 -180°; C2-O4-C5-C6 -83°; O4-C5-C7-C8 46°,1.16
3,C1-C2-O4-C5 176°; C2-O4-C5-C6 66°; O4-C5-C7-C8 -74°,13.32
4,C1-C2-O4-C5 10°; C2-O4-C5-C6 -166°; O4-C5-C7-C8 -148°,24.58
5,C1-C2-O4-C5 -8°; C2-O4-C5-C6 -90°; O4-C5-C7-C8 -147°,32.89